Computed conformers (gas phase, atoms numbered as in the SMILES, hydrogens last, from a machine-learned potential, ±0.004 eV)

C[C@H]1CCN(F)C1

| conformer | shape | ΔE (eV) |
| --- | --- | --- |
| 1 | differs in other angles | 0.000 |
| 2 | differs in other angles | 0.060 |

C=C(C)Cc1cccc([SiH3])c1

| conformer | shape | ΔE (eV) |
| --- | --- | --- |
| 1 | C1-C2-C4-C5 119°; C2-C4-C5-C6 -60° | 0.000 |
| 2 | C1-C2-C4-C5 -117°; C2-C4-C5-C6 70° | 0.002 |
| 3 | C1-C2-C4-C5 -117°; C2-C4-C5-C6 -109° | 0.004 |
| 4 | C1-C2-C4-C5 -117°; C2-C4-C5-C6 -109° | 0.004 |
| 5 | C1-C2-C4-C5 0°; C2-C4-C5-C6 -91° | 0.011 |

Fc1nnn(C(F)F)n1

| conformer | shape | ΔE (eV) |
| --- | --- | --- |
| 1 | N4-N5-C6-F7 -121° | 0.000 |
| 2 | N4-N5-C6-F7 59° | 0.047 |